Tautomeric equilibria, computed (isolated molecules, 298.15 K, ±1.4 kJ/mol)

tautomer A: tautomer B; ΔH (A to B) (kJ/mol); ΔG (A to B) (kJ/mol); B at equilibrium (%)
CC(=O)CC(F)Cl: C=C(O)CC(F)Cl; 45; 48; <1
CC(=O)CC(F)Cl: CC(O)=CC(F)Cl; 40; 42; <1